Geometry (computed, isolated molecules, Å, at the energy minimum)

40
C17H17NO3S2
H -2.425 -0.697 2.439
S -1.891 -0.393 -4.134
H 3.071 0.085 -3.745
C 0.627 0.810 2.113
C -0.365 0.023 4.171
O -1.967 -1.622 4.423
C -0.461 0.160 2.760
C 0.694 0.499 4.896
H -2.840 -1.067 -2.026
H 1.930 -1.487 -2.455
C -0.475 0.589 -0.043
H 2.515 1.447 -2.760
H -0.849 -1.849 -0.925
H 0.691 0.380 5.969
H 1.964 -0.246 -1.208
C -2.099 -1.518 -2.683
C -0.117 -0.366 -3.835
H -2.484 -2.475 -3.023
C -1.573 -0.231 1.972
C 1.607 -0.473 -2.211
O 0.181 2.019 -1.777
H 1.412 1.530 0.240
C -1.573 -0.009 0.619
C 1.730 1.272 2.872
H 0.182 2.164 -2.733
H -1.554 0.910 -1.843
H -2.448 -0.286 0.046
H 2.546 1.755 2.351
H 0.288 -1.299 -4.231
C 0.593 1.005 0.711
C -0.508 0.806 -1.537
H -0.205 -2.532 -2.411
S 0.931 0.943 -4.493
H 2.608 1.484 4.805
C 2.215 0.518 -3.234
C -0.727 -1.671 -1.992
N -1.416 -0.657 4.937
C 1.765 1.124 4.233
O -1.657 -0.235 6.058
C 0.084 -0.411 -2.314
SMILES: O=[N+]([O-])c1cccc2cc([C@@H](O)[C@]34CCS[C@@H]3SCC4)ccc12

20
C5H12NOP
C 1.182 0.110 0.683
H -0.605 -0.781 1.467
H 3.766 -0.414 1.022
H -3.466 -0.185 -1.231
H 1.421 -1.944 0.183
C 1.924 -1.209 0.817
C -0.314 0.052 0.824
N 3.336 -1.177 0.515
H -0.682 0.991 1.240
H 3.467 -0.951 -0.463
P -1.080 -0.255 -0.843
H -1.332 2.187 -0.898
H 1.774 -1.553 1.845
H -1.403 1.460 -2.518
H -3.096 -1.073 0.245
O 1.765 1.148 0.450
C -2.843 -0.187 -0.337
H 0.153 1.650 -1.700
C -0.902 1.426 -1.551
H -3.063 0.705 0.250
SMILES: CP(C)CC(=O)CN